Bonds broken and formed (calculated, isolated molecules, 298.15 K, bond dissociation enthalpies in kJ/mol, machine-learned potential, ±2 kJ/mol)

O=Cc1nccnn1 + CCl (chloromethane) -> Cc1cnc(C=O)nn1 + Cl (hydrogen chloride); broken C-H in O=Cc1nccnn1 459, C-Cl in CCl (chloromethane) 350; formed C-C in Cc1cnc(C=O)nn1 433, H-Cl in Cl (hydrogen chloride) 431; ΔH 809 - 864 = -55 kJ/mol